A distorted molecule: computed forces (meV/Å, ±9) and positions (Å); atoms in the order of the SMILES, hydrogens last

C=C[C@@H](C#CC)S/C=C\C(C)=O:

Energy above the relaxed shape: 1014 meV

Forces:
C1 -178 2965 214
C2 -1349 -3897 1293
C3 2993 1453 -993
C4 -385 -770 219
C5 -141 2 -158
C6 992 -1287 -1442
S7 321 551 458
C8 -953 -1692 -1528
C9 1250 331 877
C10 1423 1193 5853
C11 -468 3144 -1776
O12 -1967 -455 -4242
H13 -86 -417 -11
H14 -601 -543 478
H15 242 1556 -509
H16 -218 -163 -561
H17 -302 103 1204
H18 -615 741 221
H19 -57 128 125
H20 -663 1264 286
H21 352 -1173 -1094
H22 -54 -1059 872
H23 1266 -1140 419
H24 -799 -837 -201

Positions:
C1 -3.067 0.450 0.164
C2 -2.430 -0.511 -0.427
C3 -1.262 -0.426 -1.234
C4 -0.792 0.963 -1.547
C5 -0.432 2.105 -1.724
C6 -0.054 3.487 -2.060
S7 0.147 -1.398 -0.475
C8 0.486 -0.367 0.952
C9 1.279 -0.615 1.982
C10 2.329 -1.678 2.064
C11 2.559 -2.757 1.079
O12 2.998 -1.634 3.191
H13 -2.744 1.488 0.003
H14 -3.920 0.362 0.781
H15 -2.723 -1.592 -0.189
H16 -1.356 -0.990 -2.144
H17 0.078 3.552 -3.181
H18 -0.794 4.165 -1.724
H19 0.915 3.722 -1.626
H20 -0.246 0.383 0.971
H21 1.224 0.113 2.848
H22 2.792 -2.189 0.118
H23 3.345 -3.356 1.396
H24 1.640 -3.253 0.909

Bond to hydrogen, length, relaxed length, force on H away from its neighbour:
C1–H13 1.099 1.081 -418
C1–H14 1.056 1.079 810
C2–H15 1.145 1.083 -1637
C3–H16 1.075 1.092 580
C6–H17 1.131 1.088 -1223
C6–H18 1.058 1.089 975
C6–H19 1.087 1.088 27
C8–H20 1.048 1.083 1373
C9–H21 1.133 1.083 -1607
C11–H22 1.140 1.090 -1273
C11–H23 1.038 1.086 1745
C11–H24 1.058 1.090 1119